Bond strengths of CC(=O)CC(C)CF (computed, isolated molecules, 298.15 K, ±0.5 kcal/mol)

bond	radicals formed	bond dissociation enthalpy (kcal/mol)
C-C	methyl radical ([CH3]) + CC(CF)C[C]=O	85.0
C-C	acetyl radical (C[C]=O) + [CH2]C(C)CF	84.5
C-C	[CH2]C(C)=O + C[CH]CF	84.0
C-C	CC(=O)C[CH]CF + methyl radical ([CH3])	90.2
C-C	C[CH]CC(C)=O + [CH2]F	91.4
C-F	[CH2]C(C)CC(C)=O + fluorine atom ([F])	113.9
C-H	[CH2]C(=O)CC(C)CF + hydrogen atom ([H])	96.5
C-H	CC(=O)[CH]C(C)CF + hydrogen atom ([H])	92.9
C-H	C[C](CF)CC(C)=O + hydrogen atom ([H])	97.7
C-H	[CH2]C(CF)CC(C)=O + hydrogen atom ([H])	102.3
C-H	CC(=O)CC(C)[CH]F + hydrogen atom ([H])	100.4